Relaxed molecules: calculated positions (Å); atoms in the order of the SMILES, hydrogens last

atom x y z
F1 1.738 -1.705 0.532
C2 1.347 -0.581 1.226
C3 0.060 -0.656 2.040
C4 -0.153 0.832 1.671
C5 0.789 0.621 0.445
C6 0.036 0.284 -0.788
C7 -0.125 -0.823 -1.557
C8 -1.010 -0.450 -2.623
C9 -1.317 0.852 -2.418
O10 -0.692 1.320 -1.304
H11 2.193 -0.267 1.836
H12 -0.666 -1.286 1.531
H13 0.133 -0.935 3.088
H14 0.291 1.504 2.401
H15 -1.164 1.153 1.443
H16 1.497 1.424 0.240
H17 0.337 -1.777 -1.390
H18 -1.364 -1.070 -3.427
H19 -1.932 1.558 -2.943

Bonds of each atom but hydrogen, with their lengths:
F1: C2 1.378
C2: F1 1.378, C3 1.525, C5 1.538, H11 1.089
C3: C2 1.525, C4 1.548, H12 1.088, H13 1.087
C4: C3 1.548, C5 1.560, H14 1.087, H15 1.085
C5: C2 1.538, C4 1.560, C6 1.484, H16 1.090
C6: C5 1.484, C7 1.357, O10 1.367
C7: C6 1.357, C8 1.435, H17 1.073
C8: C7 1.435, C9 1.353, H18 1.075
C9: C8 1.353, O10 1.360, H19 1.073
O10: C6 1.367, C9 1.360

Aromatic bonds: C6:C7, C6:O10, C7:C8, C8:C9, C9:O10

SMILES: F[C@@H]1CC[C@@H]1c1ccco1

atom x y z
N1 -0.164 -3.448 -1.178
C2 -0.340 -2.349 -1.490
C3 -0.586 -0.950 -1.833
C4 -0.464 -0.077 -0.584
N5 0.884 -0.155 -0.040
C6 1.005 -0.251 1.388
N7 0.490 0.927 2.118
C8 -0.922 1.351 -0.912
O9 -1.336 1.661 -1.997
O10 -0.828 2.223 0.088
H11 -1.576 -0.849 -2.273
H12 0.135 -0.626 -2.581
H13 -1.146 -0.462 0.178
H14 1.501 0.537 -0.438
H15 0.433 -1.118 1.713
H16 2.054 -0.437 1.618
H17 0.076 0.659 3.001
H18 1.236 1.578 2.328
H19 -0.452 1.785 0.894

Bonds of each atom but hydrogen, with their lengths:
N1: C2 1.156
C2: N1 1.156, C3 1.461
C3: C2 1.461, C4 1.529, H11 1.088, H12 1.088
C4: C3 1.529, N5 1.456, C8 1.535, H13 1.093
N5: C4 1.456, C6 1.436, H14 1.009
C6: N5 1.436, N7 1.478, H15 1.088, H16 1.090
N7: C6 1.478, H17 1.011, H18 1.012
C8: C4 1.535, O9 1.202, O10 1.330
O9: C8 1.202
O10: C8 1.330, H19 0.991

Double bond: C8=O9
Triple bond: N1#C2

SMILES: N#CC[C@@H](NCN)C(=O)O

atom x y z
C1 -2.812 0.947 1.434
P2 -1.621 0.519 0.098
C3 -1.677 -1.305 0.313
C4 -0.049 0.922 1.015
C5 0.045 2.421 1.322
O6 0.660 3.022 0.175
C7 1.349 2.096 -0.529
O8 1.953 2.359 -1.524
C9 1.236 0.751 0.180
C10 1.320 -0.450 -0.713
C11 0.847 -0.447 -2.022
C12 0.879 -1.632 -2.747
N13 1.346 -2.789 -2.272
C14 1.818 -2.777 -1.022
C15 1.829 -1.646 -0.217
H16 -2.930 2.024 1.530
H17 -2.517 0.528 2.398
H18 -3.784 0.537 1.160
H19 -2.698 -1.631 0.111
H20 -1.412 -1.601 1.331
H21 -1.018 -1.806 -0.390
H22 -0.011 0.334 1.935
H23 -0.911 2.913 1.467
H24 0.678 2.606 2.191
H25 2.082 0.724 0.876
H26 0.463 0.454 -2.476
H27 0.512 -1.653 -3.765
H28 2.203 -3.716 -0.649
H29 2.222 -1.704 0.791

Bonds of each atom but hydrogen, with their lengths:
C1: P2 1.840, H16 1.088, H17 1.092, H18 1.090
P2: C1 1.840, C3 1.837, C4 1.864
C3: P2 1.837, H19 1.091, H20 1.093, H21 1.086
C4: P2 1.864, C5 1.533, C9 1.542, H22 1.093
C5: C4 1.533, O6 1.434, H23 1.085, H24 1.091
O6: C5 1.434, C7 1.352
C7: O6 1.352, O8 1.193, C9 1.525
O8: C7 1.193
C9: C4 1.542, C7 1.525, C10 1.499, H25 1.096
C10: C9 1.499, C11 1.392, C15 1.391
C11: C10 1.392, C12 1.390, H26 1.080
C12: C11 1.390, N13 1.335, H27 1.082
N13: C12 1.335, C14 1.336
C14: N13 1.336, C15 1.388, H28 1.081
C15: C10 1.391, C14 1.388, H29 1.083

Double bond: C7=O8
Aromatic bonds: C10:C11, C10:C15, C11:C12, C12:N13, N13:C14, C14:C15

SMILES: CP(C)[C@@H]1COC(=O)[C@@H]1c1ccncc1

atom x y z
N1 2.707 0.586 -1.132
C2 1.816 0.658 -0.400
C3 0.679 0.708 0.509
P4 -0.736 -0.187 -0.176
O5 -1.344 0.394 -1.363
O6 -1.632 -0.270 1.122
O7 -0.211 -1.670 -0.346
H8 0.950 0.260 1.463
H9 0.377 1.740 0.678
H10 -2.568 -0.338 0.912
H11 -0.037 -1.880 -1.269

Bonds of each atom but hydrogen, with their lengths:
N1: C2 1.155
C2: N1 1.155, C3 1.457
C3: C2 1.457, P4 1.809, H8 1.088, H9 1.088
P4: C3 1.809, O5 1.455, O6 1.579, O7 1.582
O5: P4 1.455
O6: P4 1.579, H10 0.962
O7: P4 1.582, H11 0.962

Double bond: P4=O5
Triple bond: N1#C2

SMILES: N#CCP(=O)(O)O